Isomers, computed (isolated molecules, 298.15 K)

C10H14ClNO (±2 kJ/mol)

isomer: ΔH relative to the lowest isomer listed (kJ/mol)
CO[C@H](Cl)CCc1ccc(N)cc1: 40.6
NC[C@H](CO)Cc1ccc(Cl)cc1: 40.8
N[C@](O)(CCl)CCc1ccccc1: 0.0
C[N+](C)([O-])CCc1ccc(Cl)cc1: 264.1

C8H12O4 (±0.9 kJ/mol)

C=C[C@H](OC)O/C=C/OC(C)=O: 4.3
C=C[C@H](OC)O/C=C\OC(C)=O: 0.0

C11H13NO2S (±1 kJ/mol)

CS[C@H]1C(=O)OC[C@H]1c1ccc(N)cc1: 6.3
CS[C@H]1C(=O)OC[C@@H]1c1ccc(N)cc1: 0.0